Reaction enthalpies from bond strengths (calculated, gas phase, 298.15 K, bond dissociation enthalpies in kcal/mol, machine-learned potential, ±0.6 kcal/mol)

C#CC1CC(S(C)(=O)=O)OC1=O + C -> CC1CC(S(C)(=O)=O)OC1=O + C#C
Broken: C-C in C#CC1CC(S(C)(=O)=O)OC1=O 116.9, C-H in C 104.7
Formed: C-C in CC1CC(S(C)(=O)=O)OC1=O 85.9, C-H in C#C 133.2
ΔH = 221.6 - 219.1 = 2.5 kcal/mol

C#CC1CC(c2ccccc2)OC1=O + S -> C#CC1CC(S)OC1=O + c1ccccc1
Broken: C-C in C#CC1CC(c2ccccc2)OC1=O 101.8, S-H in S 90.9
Formed: C-S in C#CC1CC(S)OC1=O 73.0, C-H in c1ccccc1 112.6
ΔH = 192.7 - 185.6 = 7.1 kcal/mol